# Calculated bond dissociation enthalpies (isolated molecules, 298.15 K, from a machine-learned potential, ±2 kJ/mol)

## methylthiobenzene, CSc1ccccc1

| bond | radicals formed | bond dissociation enthalpy (kJ/mol) |
| --- | --- | --- |
| C-S | methyl radical, [CH3] + [S]c1ccccc1 | 278 |
| C-S | C[S] + phenyl radical, [c]1ccccc1 | 357 |
| C-H | [CH2]Sc1ccccc1 + hydrogen atom, [H] | 389 |
| C-H | CSc1[c]cccc1 + hydrogen atom, [H] | 465 |
| C-H | CSc1c[c]ccc1 + hydrogen atom, [H] | 466 |
| C-H | CSc1cc[c]cc1 + hydrogen atom, [H] | 471 |

## trimethylsilylbenzene, C[Si](C)(C)c1ccccc1

| bond | radicals formed | bond dissociation enthalpy (kJ/mol) |
| --- | --- | --- |
| C-Si | methyl radical, [CH3] + C[Si](C)c1ccccc1 | 392 |
| C-Si | C[Si](C)C + phenyl radical, [c]1ccccc1 | 430 |
| C-H | [CH2][Si](C)(C)c1ccccc1 + hydrogen atom, [H] | 424 |
| C-H | C[Si](C)(C)c1[c]cccc1 + hydrogen atom, [H] | 463 |
| C-H | C[Si](C)(C)c1c[c]ccc1 + hydrogen atom, [H] | 469 |
| C-H | C[Si](C)(C)c1cc[c]cc1 + hydrogen atom, [H] | 470 |